Electron affinities of radicals, calculated (isolated molecules, 298.15 K, ±0.5 kcal/mol)

radical                       anion                          electron affinity (kcal/mol)
CC[C]1CC(=O)OC1=O             CC[C-]1CC(=O)OC1=O             54.1
CCC1[CH]C(=O)OC1=O            CCC1[CH-]C(=O)OC1=O            59.0
CO[C]1CC(=O)OC1=O             CO[C-]1CC(=O)OC1=O             46.9
COC1[CH]C(=O)OC1=O            COC1[CH-]C(=O)OC1=O            66.1
COc1ccc([C]2CC(=O)OC2=O)cc1   COc1ccc([C-]2CC(=O)OC2=O)cc1   57.2
COc1ccc(C2[CH]C(=O)OC2=O)cc1  COc1ccc(C2[CH-]C(=O)OC2=O)cc1  62.4
CP(C)[C]1CC(=O)OC1=O          CP(C)[C-]1CC(=O)OC1=O          61.6
CP(C)C1[CH]C(=O)OC1=O         CP(C)C1[CH-]C(=O)OC1=O         59.7